**Computed tautomers (isolated molecules, 298.15 K, ±0.4 kcal/mol)**

tautomer A: tautomer B | ΔH (A to B) (kcal/mol) | ΔG (A to B) (kcal/mol)
C=CCC(O)=NCF: C=CCC(=O)NCF | -13.2 | -13.3
C=CC=C(O)NCF: C=CCC(=O)NCF | -17.6 | -18.0
C=CCOCN=C(C)O: C=CCOCNC(C)=O | -12.3 | -12.9
C=CCOCNC(=C)O: C=CCOCNC(C)=O | -25.3 | -26.1
COCC(C)C=[N+]([O-])O: COCC(C)C[N+](=O)[O-] | -12.3 | -12.3